**Acidities of C[Si](C)(C)C(O)Cc1cccs1 (calculated, gas phase, 298.15 K, ±0.5 kcal/mol)**

ion formed,atom,deprotonation enthalpy (kcal/mol)
C[Si](C)(C)C([O-])Cc1cccs1,O,363.8